# Conformers of C=CC[C@H]1CC[C@@H](C(C)C)CC1, computed (gas phase, atoms numbered as in the SMILES, hydrogens last, machine-learned potential, ±0.1 kcal/mol)

conformer	shape	relative energy (kcal/mol)
1	C1-C2-C3-C4 116°; C2-C3-C4-C5 -66°; C6-C7-C8-C9 66°; C3 on C4 axial; C8 on C7 equatorial	0.00
2	C1-C2-C3-C4 -119°; C2-C3-C4-C5 67°; C6-C7-C8-C9 -57°	0.94
3	C1-C2-C3-C4 116°; C2-C3-C4-C5 59°; C6-C7-C8-C9 50°	1.32
4	C1-C2-C3-C4 119°; C2-C3-C4-C5 178°; C6-C7-C8-C9 68°	1.40
5	C1-C2-C3-C4 114°; C2-C3-C4-C5 67°; C6-C7-C8-C9 75°	1.49